Bond lengths and angles, calculated (gas phase, atoms numbered as in the SMILES, hydrogens last)

OCCNNC1CCC1

{"bond": "O1-C2", "length_angstrom": 1.415}
{"bond": "C2-C3", "length_angstrom": 1.516}
{"bond": "C3-N4", "length_angstrom": 1.460}
{"bond": "N4-N5", "length_angstrom": 1.431}
{"bond": "N5-C6", "length_angstrom": 1.455}
{"bond": "C6-C7", "length_angstrom": 1.542}
{"bond": "C7-C8", "length_angstrom": 1.547}
{"bond": "C8-C9", "length_angstrom": 1.547}
{"bond": "C9-C6", "length_angstrom": 1.539}

{"angle": "O1-C2-C3", "value_degrees": 112.7}
{"angle": "C2-C3-N4", "value_degrees": 111.3}
{"angle": "C3-N4-N5", "value_degrees": 110.6}
{"angle": "N4-N5-C6", "value_degrees": 110.2}
{"angle": "N5-C6-C7", "value_degrees": 109.4}
{"angle": "N5-C6-C9", "value_degrees": 110.6}
{"angle": "C7-C6-C9", "value_degrees": 88.8}
{"angle": "C6-C7-C8", "value_degrees": 88.7}
{"angle": "C7-C8-C9", "value_degrees": 88.4}
{"angle": "C8-C9-C6", "value_degrees": 88.8}

OCCNNc1cncnn1

{"bond": "O1-C2", "length_angstrom": 1.412}
{"bond": "C2-C3", "length_angstrom": 1.518}
{"bond": "C3-N4", "length_angstrom": 1.464}
{"bond": "N4-N5", "length_angstrom": 1.413}
{"bond": "N5-C6", "length_angstrom": 1.368}
{"bond": "C6:C7", "length_angstrom": 1.419}
{"bond": "C7:N8", "length_angstrom": 1.304}
{"bond": "N8:C9", "length_angstrom": 1.356}
{"bond": "C9:N10", "length_angstrom": 1.312}
{"bond": "N10:N11", "length_angstrom": 1.346}
{"bond": "N11:C6", "length_angstrom": 1.324}

{"angle": "O1-C2-C3", "value_degrees": 111.6}
{"angle": "C2-C3-N4", "value_degrees": 115.4}
{"angle": "C3-N4-N5", "value_degrees": 112.3}
{"angle": "N4-N5-C6", "value_degrees": 121.0}
{"angle": "N5-C6-C7", "value_degrees": 119.8}
{"angle": "N5-C6-N11", "value_degrees": 119.6}
{"angle": "C7-C6-N11", "value_degrees": 120.5}
{"angle": "C6-C7-N8", "value_degrees": 120.9}
{"angle": "C7-N8-C9", "value_degrees": 115.0}
{"angle": "N8-C9-N10", "value_degrees": 126.4}
{"angle": "C9-N10-N11", "value_degrees": 118.5}
{"angle": "N10-N11-C6", "value_degrees": 118.6}